# Computed geometry of COc1ccc2ccc(O)nc2c1, C10H9NO2 (gas phase, Å, at the energy minimum)

Rotational constants (GHz): 1.818, 0.511, 0.400

22
COc1ccc2ccc(O)nc2c1
C -0.9540 -2.9007 -2.1725
O 0.2469 -2.7628 -1.4358
C 0.3893 -1.6257 -0.7120
C 1.6015 -1.5379 0.0147
C 1.8581 -0.4380 0.7840
C 0.9247 0.6226 0.8661
C 1.1330 1.7822 1.6502
C 0.1838 2.7620 1.6803
C -0.9839 2.5616 0.9043
O -1.9120 3.5399 0.9398
N -1.2261 1.5147 0.1667
C -0.2809 0.5286 0.1358
C -0.5393 -0.6126 -0.6573
H -0.8855 -3.8567 -2.6801
H -1.8209 -2.8974 -1.5103
H -1.0564 -2.1012 -2.9075
H 2.3024 -2.3565 -0.0580
H 2.7828 -0.3685 1.3416
H 2.0461 1.8803 2.2226
H 0.2889 3.6645 2.2615
H -2.6260 3.2464 0.3622
H -1.4725 -0.6448 -1.1964